# Bond lengths and angles (calculated, gas phase, atoms numbered as in the SMILES, hydrogens last)

## COC(=O)CC(=O)[C@H](O)S

bond	length (Å)
C1-O2	1.436
O2-C3	1.335
C3=O4	1.205
C3-C5	1.510
C5-C6	1.509
C6=O7	1.211
C6-C8	1.520
C8-O9	1.382
C8-S10	1.836

angle	value (degrees)
C1-O2-C3	114.4
O2-C3-O4	124.2
O2-C3-C5	110.8
O4-C3-C5	124.9
C3-C5-C6	110.8
C5-C6-O7	121.9
C5-C6-C8	119.2
O7-C6-C8	118.9
C6-C8-O9	110.7
C6-C8-S10	106.9
O9-C8-S10	113.9

## COCCc1cccc(F)c1

bond	length (Å)
C1-O2	1.408
O2-C3	1.408
C3-C4	1.518
C4-C5	1.503
C5:C6	1.395
C6:C7	1.390
C7:C8	1.390
C8:C9	1.382
C9-F10	1.344
C9:C11	1.383
C11:C5	1.394

angle	value (degrees)
C1-O2-C3	111.6
O2-C3-C4	108.3
C3-C4-C5	111.2
C4-C5-C6	120.7
C4-C5-C11	120.3
C6-C5-C11	118.9
C5-C6-C7	120.8
C6-C7-C8	120.5
C7-C8-C9	117.9
C8-C9-F10	118.8
C8-C9-C11	122.7
F10-C9-C11	118.6
C9-C11-C5	119.2

## CN(CO)[C@]1(OCF)[C@H](NC(=O)CO)C[C@H]1C(N)=O

bond	length (Å)
C1-N2	1.456
N2-C3	1.459
C3-O4	1.401
N2-C5	1.438
C5-O6	1.415
O6-C7	1.381
C7-F8	1.395
C5-C9	1.564
C9-N10	1.434
N10-C11	1.350
C11=O12	1.220
C11-C13	1.520
C13-O14	1.419
C9-C15	1.533
C15-C16	1.541
C16-C17	1.514
C17-N18	1.364
C17=O19	1.215
C16-C5	1.575

angle	value (degrees)
C1-N2-C3	109.3
C1-N2-C5	117.8
C3-N2-C5	113.0
N2-C3-O4	110.8
N2-C5-O6	109.3
N2-C5-C9	118.1
N2-C5-C16	116.9
O6-C5-C9	113.6
O6-C5-C16	110.3
C9-C5-C16	87.0
C5-O6-C7	116.0
O6-C7-F8	110.1
C5-C9-N10	124.2
C5-C9-C15	89.6